Calculated enthalpies of isomers (isolated molecules, 298.15 K)

C9H18BrN3O3S (±0.3 kcal/mol)

isomer: enthalpy above the lowest of these (kcal/mol)
O=S(=O)(N[C@H]1CCCOC1)[C@H]1NCC[C@H](Br)N1: 2.7
O=S(=O)(N[C@H]1CCCOC1)[C@H]1NCC[C@@H](Br)N1: 3.4
O=S(=O)(N[C@H]1CCCOC1)[C@@H]1NCC[C@H](Br)N1: 1.7
O=S(=O)(N[C@H]1CCCOC1)[C@@H]1NCC[C@@H](Br)N1: 0.0

C12H22FN3O2 (±0.8 kcal/mol)

CC(=O)NCN(C)[C@]1(F)CCCC[C@@H](C(N)=O)C1: 0.0
C=C(F)[C@]1(NC(C)=O)CN(C)CCC[C@H]1OCN: 46.6

C8H17O3P (±0.2 kcal/mol)

CC(=O)C[C@H](O)[C@@H](O)CP(C)C: 0.3
CC(=O)C[C@H](O)[C@H](O)CP(C)C: 0.0

C7H11NO2S (±0.2 kcal/mol)

C[S@](=O)C1=CCC[C@@H]1C(N)=O: 0.0
C[S@](=O)C1=CCC[C@H]1C(N)=O: 0.3

C14H17N3 (±0.3 kcal/mol)

C(=N/c1cccc2cn[nH]c12)/C1CCCCC1: 2.7
C(=N\c1cccc2cn[nH]c12)/C1CCCCC1: 0.0

C7H13NOS (±0.2 kcal/mol)

C1C[C@H]2OCS[C@H]2CCN1: 0.4
C1C[C@H]2OCS[C@@H]2CCN1: 0.0